## Computed vibrations (isolated molecules, harmonic)

### COC(=O)[C@H]1N[C@H](C(C)C)[C@H](/N=C\C2CCCCC2)[C@H]1OC, C17H30N2O3

Harmonic vibrations (cm^-1): 10, 30, 35, 50, 67, 72, 89, 93, 101, 108, 138, 150, 157, 170, 181, 211, 221, 230, 235, 254, 272, 286, 300, 323, 355, 372, 379, 393, 415, 430, 449, 460, 503, 530, 538, 588, 603, 637, 711, 778, 799, 814, 822, 829, 858, 879, 887, 903, 916, 921, 930, 936, 955, 962, 974, 978, 992, 1030, 1040, 1046, 1053, 1064, 1072, 1093, 1113, 1120, 1124, 1150, 1168, 1175, 1181, 1185, 1187, 1197, 1210, 1211, 1218, 1225, 1244, 1256, 1260, 1292, 1296, 1304, 1313, 1318, 1328, 1333, 1338, 1355, 1358, 1368, 1372, 1378, 1388, 1390, 1393, 1399, 1403, 1404, 1415, 1426, 1471, 1480, 1485, 1486, 1490, 1492, 1494, 1496, 1496, 1501, 1501, 1509, 1509, 1510, 1515, 1523, 1708, 1800, 2976, 2996, 3010, 3012, 3016, 3019, 3021, 3024, 3024, 3036, 3040, 3052, 3055, 3056, 3060, 3063, 3065, 3067, 3074, 3077, 3078, 3083, 3092, 3099, 3110, 3124, 3140, 3147, 3178, 3533
Zero-point energy: 1216 kJ/mol
Entropy at 298.15 K (vibrations below 60 cm^-1 counted as 60): 676.8 J/(mol K)
Rotational constants (GHz): 0.424, 0.160, 0.129

### COC(=O)[C@H]1N[C@H](C(C)C)[C@H](/N=C\C2CCCCC2)[C@@H]1OC, C17H30N2O3

Harmonic vibrations (cm^-1): 21, 26, 34, 35, 49, 67, 74, 94, 105, 109, 134, 152, 169, 183, 194, 201, 224, 234, 242, 248, 272, 276, 303, 322, 334, 357, 382, 398, 418, 436, 440, 472, 480, 496, 525, 594, 618, 682, 728, 786, 794, 800, 817, 855, 860, 877, 893, 908, 918, 922, 935, 937, 963, 966, 975, 980, 994, 1009, 1030, 1052, 1068, 1070, 1088, 1092, 1106, 1114, 1119, 1121, 1163, 1174, 1184, 1185, 1186, 1193, 1206, 1208, 1214, 1225, 1247, 1255, 1263, 1288, 1292, 1299, 1310, 1318, 1323, 1333, 1340, 1363, 1366, 1375, 1379, 1387, 1389, 1390, 1398, 1404, 1407, 1414, 1421, 1431, 1474, 1484, 1485, 1489, 1492, 1493, 1495, 1496, 1496, 1497, 1502, 1508, 1509, 1512, 1517, 1519, 1713, 1790, 2996, 3003, 3008, 3010, 3016, 3019, 3020, 3023, 3025, 3028, 3036, 3052, 3056, 3058, 3062, 3064, 3074, 3074, 3077, 3080, 3089, 3097, 3099, 3102, 3112, 3129, 3136, 3146, 3179, 3508
Zero-point energy: 1216 kJ/mol
Entropy at 298.15 K (vibrations below 60 cm^-1 counted as 60): 678.5 J/(mol K)
Rotational constants (GHz): 0.415, 0.166, 0.128

### COC(=O)[C@H]1N[C@](C)(C(=O)Nc2ncon2)SCC[C@H]1C, C12H18N4O4S

Harmonic vibrations (cm^-1): 24, 32, 40, 58, 79, 92, 102, 127, 149, 159, 166, 185, 202, 216, 228, 232, 244, 274, 282, 299, 319, 348, 365, 368, 398, 414, 446, 466, 514, 556, 591, 610, 639, 661, 692, 705, 709, 753, 770, 782, 825, 834, 872, 890, 908, 914, 934, 945, 965, 972, 1001, 1014, 1028, 1036, 1050, 1098, 1112, 1129, 1141, 1169, 1186, 1187, 1212, 1220, 1222, 1240, 1261, 1271, 1303, 1314, 1317, 1352, 1358, 1366, 1386, 1394, 1406, 1420, 1453, 1479, 1481, 1488, 1491, 1497, 1504, 1507, 1508, 1513, 1527, 1581, 1633, 1760, 1776, 3017, 3022, 3026, 3033, 3059, 3065, 3070, 3073, 3103, 3112, 3116, 3126, 3155, 3156, 3188, 3275, 3525, 3551
Zero-point energy: 822 kJ/mol
Entropy at 298.15 K (vibrations below 60 cm^-1 counted as 60): 622.2 J/(mol K)
Rotational constants (GHz): 0.391, 0.234, 0.164